# Computed bond strengths (gas phase, 298.15 K, ±2 kJ/mol)

## C=CC(N=C=O)B(O)O

{"bond": "B-O", "radicals_formed": "C=CC([B]O)N=C=O + hydroxyl radical, [OH]", "bond_dissociation_enthalpy_kj_per_mol": 632}
{"bond": "O-H", "radicals_formed": "C=CC(N=C=O)B([O])O + hydrogen atom, [H]", "bond_dissociation_enthalpy_kj_per_mol": 488}
{"bond": "C-H", "radicals_formed": "[CH]=CC(N=C=O)B(O)O + hydrogen atom, [H]", "bond_dissociation_enthalpy_kj_per_mol": 467}
{"bond": "C-H", "radicals_formed": "C=[C]C(N=C=O)B(O)O + hydrogen atom, [H]", "bond_dissociation_enthalpy_kj_per_mol": 452}
{"bond": "C-C", "radicals_formed": "vinyl radical, [CH]=C + O=C=N[CH]B(O)O", "bond_dissociation_enthalpy_kj_per_mol": 363}
{"bond": "C-B", "radicals_formed": "C=C[CH]N=C=O + O[B]O", "bond_dissociation_enthalpy_kj_per_mol": 347}
{"bond": "C-H", "radicals_formed": "C=C[C](N=C=O)B(O)O + hydrogen atom, [H]", "bond_dissociation_enthalpy_kj_per_mol": 314}
{"bond": "C-N", "radicals_formed": "C=C[CH]B(O)O + [N]=C=O", "bond_dissociation_enthalpy_kj_per_mol": 304}

## CCOC1CSC(S)C1

{"bond": "C-H", "radicals_formed": "[CH2]COC1CSC(S)C1 + hydrogen atom, [H]", "bond_dissociation_enthalpy_kj_per_mol": 429}
{"bond": "C-H", "radicals_formed": "CCOC1[CH]C(S)SC1 + hydrogen atom, [H]", "bond_dissociation_enthalpy_kj_per_mol": 410}
{"bond": "C-H", "radicals_formed": "CCO[C]1CSC(S)C1 + hydrogen atom, [H]", "bond_dissociation_enthalpy_kj_per_mol": 399}
{"bond": "C-H", "radicals_formed": "C[CH]OC1CSC(S)C1 + hydrogen atom, [H]", "bond_dissociation_enthalpy_kj_per_mol": 397}
{"bond": "C-H", "radicals_formed": "CCOC1[CH]SC(S)C1 + hydrogen atom, [H]", "bond_dissociation_enthalpy_kj_per_mol": 376}
{"bond": "C-H", "radicals_formed": "CCOC1CS[C](S)C1 + hydrogen atom, [H]", "bond_dissociation_enthalpy_kj_per_mol": 368}
{"bond": "C-C", "radicals_formed": "methyl radical, [CH3] + [CH2]OC1CSC(S)C1", "bond_dissociation_enthalpy_kj_per_mol": 367}
{"bond": "C-O", "radicals_formed": "ethyl radical, [CH2]C + [O]C1CSC(S)C1", "bond_dissociation_enthalpy_kj_per_mol": 362}
{"bond": "C-O", "radicals_formed": "CC[O] + SC1C[CH]CS1", "bond_dissociation_enthalpy_kj_per_mol": 357}
{"bond": "S-H", "radicals_formed": "CCOC1CSC([S])C1 + hydrogen atom, [H]", "bond_dissociation_enthalpy_kj_per_mol": 351}
{"bond": "C-S", "radicals_formed": "CCOC1C[CH]SC1 + sulfanyl radical, [SH]", "bond_dissociation_enthalpy_kj_per_mol": 276}

## O=[N+]([O-])c1cc[nH]c1

{"bond": "C-H", "radicals_formed": "O=[N+]([O-])c1[c][nH]cc1 + hydrogen atom, [H]", "bond_dissociation_enthalpy_kj_per_mol": 513}
{"bond": "C-H", "radicals_formed": "O=[N+]([O-])c1[c]c[nH]c1 + hydrogen atom, [H]", "bond_dissociation_enthalpy_kj_per_mol": 511}
{"bond": "C-H", "radicals_formed": "O=[N+]([O-])c1c[c][nH]c1 + hydrogen atom, [H]", "bond_dissociation_enthalpy_kj_per_mol": 504}
{"bond": "N-H", "radicals_formed": "O=[N+]([O-])C1=C[N]C=C1 + hydrogen atom, [H]", "bond_dissociation_enthalpy_kj_per_mol": 415}
{"bond": "C-N", "radicals_formed": "O=[N+][O-] + [c]1cc[nH]c1", "bond_dissociation_enthalpy_kj_per_mol": 337}

## CC1COC(C)S1

{"bond": "C-H", "radicals_formed": "[CH2]C1OCC(C)S1 + hydrogen atom, [H]", "bond_dissociation_enthalpy_kj_per_mol": 428}
{"bond": "C-H", "radicals_formed": "[CH2]C1COC(C)S1 + hydrogen atom, [H]", "bond_dissociation_enthalpy_kj_per_mol": 421}
{"bond": "C-H", "radicals_formed": "CC1[CH]OC(C)S1 + hydrogen atom, [H]", "bond_dissociation_enthalpy_kj_per_mol": 399}
{"bond": "C-H", "radicals_formed": "C[C]1COC(C)S1 + hydrogen atom, [H]", "bond_dissociation_enthalpy_kj_per_mol": 385}
{"bond": "C-H", "radicals_formed": "C[C]1OCC(C)S1 + hydrogen atom, [H]", "bond_dissociation_enthalpy_kj_per_mol": 379}
{"bond": "C-C", "radicals_formed": "CC1CO[CH]S1 + methyl radical, [CH3]", "bond_dissociation_enthalpy_kj_per_mol": 352}
{"bond": "C-C", "radicals_formed": "methyl radical, [CH3] + CC1OC[CH]S1", "bond_dissociation_enthalpy_kj_per_mol": 347}

## CC(=O)C=CC1CO1

{"bond": "C-H", "radicals_formed": "CC(=O)[C]=CC1CO1 + hydrogen atom, [H]", "bond_dissociation_enthalpy_kj_per_mol": 463}
{"bond": "C-H", "radicals_formed": "CC(=O)C=[C]C1CO1 + hydrogen atom, [H]", "bond_dissociation_enthalpy_kj_per_mol": 458}
{"bond": "C-C", "radicals_formed": "[CH]=CC(C)=O + [CH]1CO1", "bond_dissociation_enthalpy_kj_per_mol": 451}
{"bond": "C-H", "radicals_formed": "CC(=O)C=CC1[CH]O1 + hydrogen atom, [H]", "bond_dissociation_enthalpy_kj_per_mol": 433}
{"bond": "C-C", "radicals_formed": "acetyl radical, C[C]=O + [CH]=CC1CO1", "bond_dissociation_enthalpy_kj_per_mol": 406}
{"bond": "C-H", "radicals_formed": "[CH2]C(=O)C=CC1CO1 + hydrogen atom, [H]", "bond_dissociation_enthalpy_kj_per_mol": 403}
{"bond": "C-H", "radicals_formed": "CC(=O)C=C[C]1CO1 + hydrogen atom, [H]", "bond_dissociation_enthalpy_kj_per_mol": 371}
{"bond": "C-C", "radicals_formed": "methyl radical, [CH3] + O=[C]C=CC1CO1", "bond_dissociation_enthalpy_kj_per_mol": 357}

## CC(C)CC(O)CC#N

{"bond": "C-C", "radicals_formed": "[CH2]C(O)CC(C)C + [C]#N", "bond_dissociation_enthalpy_kj_per_mol": 512}
{"bond": "O-H", "radicals_formed": "CC(C)CC([O])CC#N + hydrogen atom, [H]", "bond_dissociation_enthalpy_kj_per_mol": 448}
{"bond": "C-H", "radicals_formed": "[CH2]C(C)CC(O)CC#N + hydrogen atom, [H]", "bond_dissociation_enthalpy_kj_per_mol": 426}
{"bond": "C-H", "radicals_formed": "CC(C)[CH]C(O)CC#N + hydrogen atom, [H]", "bond_dissociation_enthalpy_kj_per_mol": 421}
{"bond": "C-H", "radicals_formed": "C[C](C)CC(O)CC#N + hydrogen atom, [H]", "bond_dissociation_enthalpy_kj_per_mol": 405}
{"bond": "C-O", "radicals_formed": "CC(C)C[CH]CC#N + hydroxyl radical, [OH]", "bond_dissociation_enthalpy_kj_per_mol": 404}
{"bond": "C-H", "radicals_formed": "CC(C)CC(O)[CH]C#N + hydrogen atom, [H]", "bond_dissociation_enthalpy_kj_per_mol": 398}
{"bond": "C-H", "radicals_formed": "CC(C)C[C](O)CC#N + hydrogen atom, [H]", "bond_dissociation_enthalpy_kj_per_mol": 397}
{"bond": "C-C", "radicals_formed": "isopropyl radical, C[CH]C + [CH2]C(O)CC#N", "bond_dissociation_enthalpy_kj_per_mol": 372}
{"bond": "C-C", "radicals_formed": "methyl radical, [CH3] + C[CH]CC(O)CC#N", "bond_dissociation_enthalpy_kj_per_mol": 370}
{"bond": "C-C", "radicals_formed": "[CH2]C(C)C + N#CC[CH]O", "bond_dissociation_enthalpy_kj_per_mol": 370}
{"bond": "C-C", "radicals_formed": "CC(C)C[CH]O + [CH2]C#N", "bond_dissociation_enthalpy_kj_per_mol": 339}

## C[Si](C)(C)CC=N

{"bond": "C-H", "radicals_formed": "[CH2][Si](C)(C)CC=N + hydrogen atom, [H]", "bond_dissociation_enthalpy_kj_per_mol": 423}
{"bond": "C-H", "radicals_formed": "C[Si](C)(C)C[C]=N + hydrogen atom, [H]", "bond_dissociation_enthalpy_kj_per_mol": 396}
{"bond": "C-Si", "radicals_formed": "methyl radical, [CH3] + C[Si](C)CC=N", "bond_dissociation_enthalpy_kj_per_mol": 388}
{"bond": "C-H", "radicals_formed": "C[Si](C)(C)[CH]C=N + hydrogen atom, [H]", "bond_dissociation_enthalpy_kj_per_mol": 382}
{"bond": "N-H", "radicals_formed": "C[Si](C)(C)CC=[N] + hydrogen atom, [H]", "bond_dissociation_enthalpy_kj_per_mol": 376}
{"bond": "C-C", "radicals_formed": "[CH2][Si](C)(C)C + [CH]=N", "bond_dissociation_enthalpy_kj_per_mol": 371}
{"bond": "C-Si", "radicals_formed": "C[Si](C)C + [CH2]C=N", "bond_dissociation_enthalpy_kj_per_mol": 344}

## CC(C)C1CCC=C1N

{"bond": "C-H", "radicals_formed": "CC(C)C1CC[C]=C1N + hydrogen atom, [H]", "bond_dissociation_enthalpy_kj_per_mol": 479}
{"bond": "C-N", "radicals_formed": "CC(C)C1[C]=CCC1 + amino radical, [NH2]", "bond_dissociation_enthalpy_kj_per_mol": 441}
{"bond": "C-H", "radicals_formed": "[CH2]C(C)C1CCC=C1N + hydrogen atom, [H]", "bond_dissociation_enthalpy_kj_per_mol": 423}
{"bond": "C-H", "radicals_formed": "CC(C)C1[CH]CC=C1N + hydrogen atom, [H]", "bond_dissociation_enthalpy_kj_per_mol": 404}
{"bond": "C-H", "radicals_formed": "C[C](C)C1CCC=C1N + hydrogen atom, [H]", "bond_dissociation_enthalpy_kj_per_mol": 403}
{"bond": "C-C", "radicals_formed": "methyl radical, [CH3] + C[CH]C1CCC=C1N", "bond_dissociation_enthalpy_kj_per_mol": 365}
{"bond": "N-H", "radicals_formed": "CC(C)C1CCC=C1[NH] + hydrogen atom, [H]", "bond_dissociation_enthalpy_kj_per_mol": 360}
{"bond": "C-H", "radicals_formed": "CC(C)[C]1CCC=C1N + hydrogen atom, [H]", "bond_dissociation_enthalpy_kj_per_mol": 353}
{"bond": "C-H", "radicals_formed": "CC(C)C1C[CH]C=C1N + hydrogen atom, [H]", "bond_dissociation_enthalpy_kj_per_mol": 351}
{"bond": "C-C", "radicals_formed": "isopropyl radical, C[CH]C + NC1=CCC[CH]1", "bond_dissociation_enthalpy_kj_per_mol": 306}